**Computed geometry and vibrations of NC(=O)[C@@H](NCc1ccccc1)C(=O)O, C10H12N2O3 (gas phase, Å, at the energy minimum)**

27
NC(=O)[C@@H](NCc1ccccc1)C(=O)O
N 1.9056 -2.9705 0.2609
C 1.9230 -1.8626 1.0067
O 2.8804 -1.4871 1.6780
C 0.6411 -1.0354 0.9658
N -0.3925 -1.6094 0.1369
C -0.5564 -0.9576 -1.1620
C -0.7612 0.5420 -1.1239
C -1.6145 1.1273 -0.1875
C -1.8029 2.5041 -0.1701
C -1.1434 3.3136 -1.0899
C -0.2900 2.7397 -2.0240
C -0.0984 1.3613 -2.0349
C 0.1208 -0.7861 2.3896
O -1.0539 -0.8330 2.6426
O 1.0404 -0.4759 3.2901
H 1.0250 -3.2346 -0.1506
H 2.6954 -3.5888 0.2817
H 0.9535 -0.0445 0.6094
H -1.2556 -1.5826 0.6670
H 0.3212 -1.1754 -1.7745
H -1.4060 -1.4360 -1.6510
H -2.1187 0.5123 0.5471
H -2.4612 2.9448 0.5651
H -1.2879 4.3844 -1.0720
H 0.2339 3.3619 -2.7358
H 0.5762 0.9179 -2.7567
H 1.9261 -0.6298 2.8919

Vibrational wavenumbers, cm⁻¹: 22, 37, 50, 81, 110, 138, 173, 252, 266, 318, 363, 409, 424, 437, 441, 473, 533, 559, 606, 620, 626, 637, 708, 722, 749, 765, 798, 845, 857, 865, 915, 934, 966, 991, 1005, 1011, 1018, 1050, 1087, 1110, 1132, 1174, 1180, 1205, 1231, 1232, 1269, 1301, 1328, 1353, 1358, 1389, 1404, 1479, 1487, 1491, 1512, 1535, 1586, 1634, 1654, 1736, 1831, 2994, 3037, 3084, 3168, 3176, 3188, 3198, 3209, 3413, 3515, 3560, 3717
Zero-point energy: 573 kJ/mol
Entropy at 298.15 K (vibrations below 60 cm^-1 counted as 60): 484.4 J/(mol K)
Rotational constants (GHz): 0.986, 0.386, 0.341